Effects of one substituent (computed, gas phase, 298.15 K, machine-learned potential, ±2 kJ/mol)

**Bond dissociation enthalpy**

substituent      molecule                product                          bond dissociation enthalpy (kJ/mol)
tert-butyl       CC(C)(C)CC(=O)OCF       CC(C)(C)[CH]C(=O)OCF + [H]       395.7
nitroamino       O=C(CN[N+](=O)[O-])OCF  O=C([CH]N[N+](=O)[O-])OCF + [H]  362.7
carboxy          O=C(O)CC(=O)OCF         O=C(O)[CH]C(=O)OCF + [H]         392.3
chloro           O=C(CCl)OCF             O=C([CH]Cl)OCF + [H]             382.1
H                CC(=O)OCF               [CH2]C(=O)OCF + [H]              412.4
azido            [N-]=[N+]=NCC(=O)OCF    [N-]=[N+]=N[CH]C(=O)OCF + [H]    345.9
benzyl           O=C(CCc1ccccc1)OCF      O=C([CH]Cc1ccccc1)OCF + [H]      396.4
vinyl            C=CCC(=O)OCF            C=C[CH]C(=O)OCF + [H]            340.8
ethyl            CCCC(=O)OCF             CC[CH]C(=O)OCF + [H]             393.4
methoxycarbonyl  COC(=O)CC(=O)OCF        COC(=O)[CH]C(=O)OCF + [H]        405.1
nitro            O=C(C[N+](=O)[O-])OCF   O=C([CH][N+](=O)[O-])OCF + [H]   414.5
acetyl           CC(=O)CC(=O)OCF         CC(=O)[CH]C(=O)OCF + [H]         387.3

**Deprotonation enthalpy**

substituent      molecule               product                   deprotonation enthalpy (kJ/mol)
fluoro           NC(CO)C(=O)OCF         N[C-](CO)C(=O)OCF         1493.6
methoxy          COCOC(=O)C(N)CO        COCOC(=O)[C-](N)CO        1506.3
bromo            NC(CO)C(=O)OCBr        N[C-](CO)C(=O)OCBr        1475.5
acetoxy          CC(=O)OCOC(=O)C(N)CO   CC(=O)OCOC(=O)[C-](N)CO   1496.3
chloro           NC(CO)C(=O)OCCl        N[C-](CO)C(=O)OCCl        1484.0
hydroxymethyl    NC(CO)C(=O)OCCO        N[C-](CO)C(=O)OCCO        1489.1
methoxycarbonyl  COC(=O)COC(=O)C(N)CO   COC(=O)COC(=O)[C-](N)CO   1512.2
ethynyl          C#CCOC(=O)C(N)CO       C#CCOC(=O)[C-](N)CO       1512.3
hydroxy          NC(CO)C(=O)OCO         N[C-](CO)C(=O)OCO         1493.3
mercapto         NC(CO)C(=O)OCS         N[C-](CO)C(=O)OCS         1504.9
tert-butyl       CC(C)(C)COC(=O)C(N)CO  CC(C)(C)COC(=O)[C-](N)CO  1524.6
cyclopropyl      NC(CO)C(=O)OCC1CC1     N[C-](CO)C(=O)OCC1CC1     1530.9

**Oxidation of the sulfur atom with hydrogen peroxide with OO**

substituent      molecule              product                       reaction enthalpy (kJ/mol)
4-methoxyphenyl  COc1ccc(CC(=O)SC)cc1  COc1ccc(CC(=O)S(C)=O)cc1 + O  -178.2
oxiranyl         CSC(=O)CC1CO1         CS(=O)C(=O)CC1CO1 + O         -172.1
chloromethyl     CSC(=O)CCCl           CS(=O)C(=O)CCCl + O           -171.6
2-hydroxyethyl   CSC(=O)CCCO           CS(=O)C(=O)CCCO + O           -188.0
tert-butyl       CSC(=O)CC(C)(C)C      CS(=O)C(=O)CC(C)(C)C + O      -173.2
trifluoromethyl  CSC(=O)CC(F)(F)F      CS(=O)C(=O)CC(F)(F)F + O      -170.4
propargyl        C#CCCC(=O)SC          C#CCCC(=O)S(C)=O + O          -171.6
dihydroxyboryl   CSC(=O)CB(O)O         CS(=O)C(=O)CB(O)O + O         -182.2
4-pyridyl        CSC(=O)Cc1ccncc1      CS(=O)C(=O)Cc1ccncc1 + O      -174.9
2-oxopropyl      CSC(=O)CCC(C)=O       CC(=O)CCC(=O)S(C)=O + O       -178.6
amino            CSC(=O)CN             CS(=O)C(=O)CN + O             -169.9
allyl            C=CCCC(=O)SC          C=CCCC(=O)S(C)=O + O          -173.5